**Calculated bond lengths and angles of C#CCCC(=O)O/N=C\c1ccc(OC)cc1 (isolated molecules, atoms numbered as in the SMILES, hydrogens last)**

bond	length (Å)
C1#C2	1.205
C2-C3	1.461
C3-C4	1.525
C4-C5	1.504
C5=O6	1.198
C5-O7	1.369
O7-N8	1.412
N8=C9	1.282
C9-C10	1.460
C10:C11	1.405
C11:C12	1.379
C12:C13	1.397
C13-O14	1.352
O14-C15	1.417
C13:C16	1.393
C16:C17	1.391
C17:C10	1.399
C1-H18	1.061
C3-H19	1.089
C3-H20	1.089
C4-H21	1.089
C4-H22	1.089
C9-H23	1.085
C11-H24	1.082
C12-H25	1.080
C15-H26	1.084
C15-H27	1.091
C15-H28	1.091
C16-H29	1.079
C17-H30	1.076

angle	value (degrees)
C1-C2-C3	178.7
C2-C3-C4	111.2
C3-C4-C5	110.4
C4-C5-O6	125.1
C4-C5-O7	118.0
O6-C5-O7	116.9
C5-O7-N8	113.4
O7-N8-C9	111.6
N8-C9-C10	134.0
C9-C10-C11	115.6
C9-C10-C17	126.4
C11-C10-C17	118.0
C10-C11-C12	121.7
C11-C12-C13	119.6